Conformers, calculated (gas phase, atoms numbered as in the SMILES, hydrogens last, machine-learned potential, ±0.4 kJ/mol):

COCCC(=S)OCCN

| conformer | shape | relative energy (kJ/mol) |
| --- | --- | --- |
| 1 | C1-O2-C3-C4 178°; O2-C3-C4-C5 -60°; C3-C4-C5-S6 -79°; C4-C5-O7-C8 -170°; C5-O7-C8-C9 147° | 0.00 |
| 2 | C1-O2-C3-C4 177°; O2-C3-C4-C5 -61°; C3-C4-C5-S6 -66°; C4-C5-O7-C8 -178°; C5-O7-C8-C9 -179° | 2.50 |
| 3 | C1-O2-C3-C4 179°; O2-C3-C4-C5 178°; C3-C4-C5-S6 87°; C4-C5-O7-C8 177°; C5-O7-C8-C9 180° | 4.39 |
| 4 | C1-O2-C3-C4 -69°; O2-C3-C4-C5 -61°; C3-C4-C5-S6 -99°; C4-C5-O7-C8 -172°; C5-O7-C8-C9 154° | 4.83 |
| 5 | C1-O2-C3-C4 180°; O2-C3-C4-C5 -180°; C3-C4-C5-S6 -109°; C4-C5-O7-C8 -177°; C5-O7-C8-C9 173° | 10.54 |

O=C(O[C@H]1CCc2nc[nH]c21)c1ccc2c(c1)CCC2

| conformer | shape | relative energy (kJ/mol) |
| --- | --- | --- |
| 1 | O1-C2-O3-C4 1°; C2-O3-C4-C5 -179°; O1-C2-C12-C13 178° | 0.00 |
| 2 | O1-C2-O3-C4 1°; C2-O3-C4-C5 -179°; O1-C2-C12-C13 -1° | 0.01 |
| 3 | O1-C2-O3-C4 1°; C2-O3-C4-C5 -179°; O1-C2-C12-C13 -1° | 0.02 |
| 4 | O1-C2-O3-C4 0°; C2-O3-C4-C5 -179°; O1-C2-C12-C13 -3° | 0.05 |

O=C(CCc1ccccc1)OP(=O)(O)O

| conformer | shape | relative energy (kJ/mol) |
| --- | --- | --- |
| 1 | O1-C2-C3-C4 146°; C2-C3-C4-C5 -48°; C3-C4-C5-C6 -56°; O1-C2-O11-P12 -24°; C2-O11-P12-O13 179°; hydrogen bond O14-H···O1 1.98 Å | 0.00 |
| 2 | O1-C2-C3-C4 -122°; C2-C3-C4-C5 56°; C3-C4-C5-C6 -98°; O1-C2-O11-P12 -5°; C2-O11-P12-O13 -83°; hydrogen bond O15-H···O1 1.99 Å | 7.78 |
| 3 | O1-C2-C3-C4 0°; C2-C3-C4-C5 179°; C3-C4-C5-C6 -90°; O1-C2-O11-P12 7°; C2-O11-P12-O13 -167°; hydrogen bond O15-H···O1 1.90 Å | 9.59 |
| 4 | O1-C2-C3-C4 -117°; C2-C3-C4-C5 65°; C3-C4-C5-C6 89°; O1-C2-O11-P12 5°; C2-O11-P12-O13 -159°; hydrogen bond O15-H···O1 1.83 Å | 9.65 |
| 5 | O1-C2-C3-C4 -108°; C2-C3-C4-C5 180°; C3-C4-C5-C6 -86°; O1-C2-O11-P12 9°; C2-O11-P12-O13 -167°; hydrogen bond O15-H···O1 1.87 Å | 11.35 |

CS(=O)(=O)[C@H]1C=CCC[C@H]1CC#N

| conformer | shape | relative energy (kJ/mol) |
| --- | --- | --- |
| 1 | C1-S2-C5-C6 44°; C9-C10-C11-C12 -66° | 0.00 |
| 2 | C1-S2-C5-C6 54°; C9-C10-C11-C12 -175° | 1.55 |
| 3 | C1-S2-C5-C6 178°; C9-C10-C11-C12 -54° | 3.51 |
| 4 | C1-S2-C5-C6 -63°; C9-C10-C11-C12 -65° | 3.68 |
| 5 | C1-S2-C5-C6 -66°; C9-C10-C11-C12 42° | 5.03 |

CS(=O)(=O)[C@H]1C=CCC[C@@H]1CC#N

| conformer | shape | relative energy (kJ/mol) |
| --- | --- | --- |
| 1 | C1-S2-C5-C6 -59°; C9-C10-C11-C12 62° | 0.00 |
| 2 | C1-S2-C5-C6 -56°; C9-C10-C11-C12 -60° | 0.04 |
| 3 | C1-S2-C5-C6 58°; C9-C10-C11-C12 -63° | 1.67 |
| 4 | C1-S2-C5-C6 58°; C9-C10-C11-C12 54° | 5.34 |
| 5 | C1-S2-C5-C6 138°; C9-C10-C11-C12 -68° | 5.96 |

CSc1cocc1Cl

| conformer | shape | relative energy (kJ/mol) |
| --- | --- | --- |
| 1 | C1-S2-C3-C4 -113° | 0.00 |
| 2 | C1-S2-C3-C4 1° | 3.00 |